Conformers (computed, gas phase, atoms numbered as in the SMILES, hydrogens last, machine-learned potential, ±0.4 kJ/mol):

C=CCC(F)=S

| conformer | shape | relative energy (kJ/mol) |
| --- | --- | --- |
| 1 | C1-C2-C3-C4 -119°; C2-C3-C4-F5 -62° | 0.0 |
| 2 | C1-C2-C3-C4 -113°; C2-C3-C4-F5 73° | 1.2 |
| 3 | C1-C2-C3-C4 6°; C2-C3-C4-F5 72° | 3.2 |

C=CCCC(=S)C(C)=O

| conformer | shape | relative energy (kJ/mol) |
| --- | --- | --- |
| 1 | C1-C2-C3-C4 120°; C2-C3-C4-C5 -54°; C3-C4-C5-S6 122°; C4-C5-C7-C8 154° | 0.0 |
| 2 | C1-C2-C3-C4 115°; C2-C3-C4-C5 177°; C3-C4-C5-S6 99°; C4-C5-C7-C8 175° | 1.1 |
| 3 | C1-C2-C3-C4 -117°; C2-C3-C4-C5 -178°; C3-C4-C5-S6 96°; C4-C5-C7-C8 -179° | 1.5 |
| 4 | C1-C2-C3-C4 115°; C2-C3-C4-C5 64°; C3-C4-C5-S6 -108°; C4-C5-C7-C8 -170° | 3.7 |

C=CCCC(=S)CCO

| conformer | shape | relative energy (kJ/mol) |
| --- | --- | --- |
| 1 | C1-C2-C3-C4 123°; C2-C3-C4-C5 -57°; C3-C4-C5-S6 121°; C4-C5-C7-C8 -175°; C5-C7-C8-O9 67° | 0.0 |
| 2 | C1-C2-C3-C4 0°; C2-C3-C4-C5 178°; C3-C4-C5-S6 91°; C4-C5-C7-C8 170°; C5-C7-C8-O9 70° | 1.2 |
| 3 | C1-C2-C3-C4 116°; C2-C3-C4-C5 -63°; C3-C4-C5-S6 -83°; C4-C5-C7-C8 89°; C5-C7-C8-O9 72° | 7.7 |
| 4 | C1-C2-C3-C4 125°; C2-C3-C4-C5 -58°; C3-C4-C5-S6 123°; C4-C5-C7-C8 -52°; C5-C7-C8-O9 -52° | 9.3 |
| 5 | C1-C2-C3-C4 117°; C2-C3-C4-C5 -177°; C3-C4-C5-S6 -73°; C4-C5-C7-C8 -59°; C5-C7-C8-O9 -56° | 9.4 |

C=CCCC(=S)Cl

| conformer | shape | relative energy (kJ/mol) |
| --- | --- | --- |
| 1 | C1-C2-C3-C4 -117°; C2-C3-C4-C5 -178°; C3-C4-C5-S6 106° | 0.0 |
| 2 | C1-C2-C3-C4 -118°; C2-C3-C4-C5 -61°; C3-C4-C5-S6 116° | 0.5 |
| 3 | C1-C2-C3-C4 -3°; C2-C3-C4-C5 179°; C3-C4-C5-S6 104° | 1.0 |
| 4 | C1-C2-C3-C4 -7°; C2-C3-C4-C5 -69°; C3-C4-C5-S6 128° | 2.6 |
| 5 | C1-C2-C3-C4 116°; C2-C3-C4-C5 62°; C3-C4-C5-S6 76° | 4.5 |

C=CCCC(=S)c1ccc(OC)cc1

| conformer | shape | relative energy (kJ/mol) |
| --- | --- | --- |
| 1 | C1-C2-C3-C4 120°; C2-C3-C4-C5 -177°; C3-C4-C5-S6 -94°; C4-C5-C7-C8 -1°; C9-C10-O11-C12 0° | 0.0 |
| 2 | C1-C2-C3-C4 -119°; C2-C3-C4-C5 180°; C3-C4-C5-S6 96°; C4-C5-C7-C8 -1°; C9-C10-O11-C12 179° | 0.1 |
| 3 | C1-C2-C3-C4 120°; C2-C3-C4-C5 -58°; C3-C4-C5-S6 113°; C4-C5-C7-C8 158°; C9-C10-O11-C12 0° | 1.1 |
| 4 | C1-C2-C3-C4 114°; C2-C3-C4-C5 178°; C3-C4-C5-S6 100°; C4-C5-C7-C8 173°; C9-C10-O11-C12 0° | 1.3 |
| 5 | C1-C2-C3-C4 119°; C2-C3-C4-C5 60°; C3-C4-C5-S6 -112°; C4-C5-C7-C8 -161°; C9-C10-O11-C12 -1° | 3.4 |

C=CCCC=S

| conformer | shape | relative energy (kJ/mol) |
| --- | --- | --- |
| 1 | C1-C2-C3-C4 117°; C2-C3-C4-C5 176°; C3-C4-C5-S6 115° | 0.0 |
| 2 | C1-C2-C3-C4 -118°; C2-C3-C4-C5 180°; C3-C4-C5-S6 114° | 0.0 |
| 3 | C1-C2-C3-C4 117°; C2-C3-C4-C5 -65°; C3-C4-C5-S6 -118° | 0.1 |
| 4 | C1-C2-C3-C4 -119°; C2-C3-C4-C5 65°; C3-C4-C5-S6 -124° | 0.6 |
| 5 | C1-C2-C3-C4 0°; C2-C3-C4-C5 178°; C3-C4-C5-S6 114° | 0.8 |